**Calculated enthalpies of isomers of C10H15N3O3 (gas phase, 298.15 K, ±1.1 kJ/mol)**

isomer: enthalpy above the lowest of these (kJ/mol)
COC(=O)[C@@H]1CNC[C@@H](Oc2c[nH]cn2)C1: 0.0
COC(=O)[C@@H]1CNC[C@H](Oc2c[nH]cn2)C1: 7.4